Computed reaction enthalpies from bond strengths (isolated molecules, 298.15 K, bond dissociation enthalpies in kJ/mol, ±1.9 kJ/mol)

CC(O)N=[N+]=[N-] + chloromethane, CCl → methanol, CO + CC(Cl)N=[N+]=[N-]: ΔH 28 kJ/mol
  broken: O-C in CC(O)N=[N+]=[N-] 380, C-Cl in chloromethane, CCl 350
  formed: O-C in methanol, CO 384, C-Cl in CC(Cl)N=[N+]=[N-] 318